Effects of one substituent (computed, isolated molecules, 298.15 K, machine-learned potential, ±0.5 kcal/mol):

**Bond dissociation enthalpy**

substituent: molecule, product, bond dissociation enthalpy (kcal/mol)
isopropyl: CC(C)c1ccc(F)cn1, CC(C)c1ccc(F)[c]n1 + [H], 107.6
formyl: O=Cc1ccc(F)cn1, O=Cc1ccc(F)[c]n1 + [H], 109.1
chloro: Fc1ccc(Cl)nc1, Fc1[c]nc(Cl)cc1 + [H], 109.3
ethynyl: C#Cc1ccc(F)cn1, C#Cc1ccc(F)[c]n1 + [H], 108.2
bromo: Fc1ccc(Br)nc1, Fc1[c]nc(Br)cc1 + [H], 109.4
dimethylamino: CN(C)c1ccc(F)cn1, CN(C)c1ccc(F)[c]n1 + [H], 107.6
carbamoyl: NC(=O)c1ccc(F)cn1, NC(=O)c1ccc(F)[c]n1 + [H], 109.2
H: Fc1cccnc1, Fc1[c]nccc1 + [H], 108.1
cyclopropyl: Fc1ccc(C2CC2)nc1, Fc1[c]nc(C2CC2)cc1 + [H], 107.8
fluoro: Fc1ccc(F)nc1, Fc1[c]nc(F)cc1 + [H], 109.9
methylthio: CSc1ccc(F)cn1, CSc1ccc(F)[c]n1 + [H], 108.7
hydroxymethyl: OCc1ccc(F)cn1, OCc1ccc(F)[c]n1 + [H], 109.5
acetamido: CC(=O)Nc1ccc(F)cn1, CC(=O)Nc1ccc(F)[c]n1 + [H], 109.1
amino: Nc1ccc(F)cn1, Nc1ccc(F)[c]n1 + [H], 108.5
methoxycarbonyl: COC(=O)c1ccc(F)cn1, COC(=O)c1ccc(F)[c]n1 + [H], 108.3
aminomethyl: NCc1ccc(F)cn1, NCc1ccc(F)[c]n1 + [H], 107.9
carboxy: O=C(O)c1ccc(F)cn1, O=C(O)c1ccc(F)[c]n1 + [H], 110.4
nitro: O=[N+]([O-])c1ccc(F)cn1, O=[N+]([O-])c1ccc(F)[c]n1 + [H], 110.0
acetoxy: CC(=O)Oc1ccc(F)cn1, CC(=O)Oc1ccc(F)[c]n1 + [H], 109.4
acetyl: CC(=O)c1ccc(F)cn1, CC(=O)c1ccc(F)[c]n1 + [H], 108.7

**Proton affinity**

substituent: molecule, product, proton affinity (kcal/mol)
fluoro: CCC(=O)CF, CCC(=[OH+])CF, 191.3
hydroxy: CCC(=O)CO, CCC(=[OH+])CO, 198.3
4-nitrophenyl: CCC(=O)Cc1ccc([N+](=O)[O-])cc1, CCC(=[OH+])Cc1ccc([N+](=O)[O-])cc1, 196.9
cyanomethyl: CCC(=O)CCC#N, CCC(=[OH+])CCC#N, 192.3
methyl: CCC(=O)CC, CCC(=[OH+])CC, 199.4
vinyl: C=CCC(=O)CC, C=CCC(=[OH+])CC, 202.2
methylsulfonyl: CCC(=O)CS(C)(=O)=O, CCC(=[OH+])CS(C)(=O)=O, 197.4
acetoxy: CCC(=O)COC(C)=O, CCC(=[OH+])COC(C)=O, 204.1
trifluoromethyl: CCC(=O)CC(F)(F)F, CCC(=[OH+])CC(F)(F)F, 188.6
carboxy: CCC(=O)CC(=O)O, CCC(=[OH+])CC(=O)O, 204.5

fluoro: Fc1nccc(C(F)(F)F)n1, Fc1nccc(C(F)(F)F)[nH+]1, 193.5
tert-butyl: CC(C)(C)c1nccc(C(F)(F)F)n1, CC(C)(C)c1nccc(C(F)(F)F)[nH+]1, 212.4
cyano: N#Cc1nccc(C(F)(F)F)n1, N#Cc1nccc(C(F)(F)F)[nH+]1, 189.9
methoxy: COc1nccc(C(F)(F)F)n1, COc1nccc(C(F)(F)F)[nH+]1, 209.7
cyclopropyl: FC(F)(F)c1ccnc(C2CC2)n1, FC(F)(F)c1ccnc(C2CC2)[nH+]1, 211.6
benzyl: FC(F)(F)c1ccnc(Cc2ccccc2)n1, FC(F)(F)c1ccnc(Cc2ccccc2)[nH+]1, 214.6
carbamoyl: NC(=O)c1nccc(C(F)(F)F)n1, NC(=O)c1nccc(C(F)(F)F)[nH+]1, 210.5
hydroxymethyl: OCc1nccc(C(F)(F)F)n1, OCc1nccc(C(F)(F)F)[nH+]1, 210.9
hydroxy: Oc1nccc(C(F)(F)F)n1, Oc1nccc(C(F)(F)F)[nH+]1, 204.7
nitro: O=[N+]([O-])c1nccc(C(F)(F)F)n1, O=[N+]([O-])c1nccc(C(F)(F)F)[nH+]1, 191.2
acetyl: CC(=O)c1nccc(C(F)(F)F)n1, CC(=O)c1nccc(C(F)(F)F)[nH+]1, 208.6
vinyl: C=Cc1nccc(C(F)(F)F)n1, C=Cc1nccc(C(F)(F)F)[nH+]1, 208.6
acetoxy: CC(=O)Oc1nccc(C(F)(F)F)n1, CC(=O)Oc1nccc(C(F)(F)F)[nH+]1, 209.0
H: FC(F)(F)c1ccncn1, FC(F)(F)c1ccnc[nH+]1, 201.9
aminomethyl: NCc1nccc(C(F)(F)F)n1, NCc1nccc(C(F)(F)F)[nH+]1, 216.9
methylsulfonyl: CS(=O)(=O)c1nccc(C(F)(F)F)n1, CS(=O)(=O)c1nccc(C(F)(F)F)[nH+]1, 201.3
chloro: FC(F)(F)c1ccnc(Cl)n1, FC(F)(F)c1ccnc(Cl)[nH+]1, 198.5
formyl: O=Cc1nccc(C(F)(F)F)n1, O=Cc1nccc(C(F)(F)F)[nH+]1, 203.2
phenyl: FC(F)(F)c1ccnc(-c2ccccc2)n1, FC(F)(F)c1ccnc(-c2ccccc2)[nH+]1, 211.7
carboxy: O=C(O)c1nccc(C(F)(F)F)n1, O=C(O)c1nccc(C(F)(F)F)[nH+]1, 203.5